Reaction thermochemistry, calculated (gas phase, 298.15 K, ±0.019 to 0.04 eV)

| reaction | type | reaction enthalpy (eV) |
| --- | --- | --- |
| COC(C)=S + chlorine, ClCl -> COC(=S)CCl + hydrogen chloride, Cl | chlorination of a saturated carbon | -1.036 |
| COC(C)=S + chlorine, ClCl -> CC(=S)OCCl + hydrogen chloride, Cl | chlorination of a saturated carbon | -1.188 |
| COC(C)=S + methane, C -> ethane, CC + COC=S | exchange of groups with methane | 0.384 |
| CC(=O)Nc1cnccc1O + chlorine, ClCl -> CC(=O)Nc1cnc(Cl)cc1O + hydrogen chloride, Cl | chlorination of the aromatic ring | -1.315 |
| CC(=O)Nc1cnccc1O + nitric acid, O[N+](=O)[O-] -> CC(=O)Nc1cncc([N+](=O)[O-])c1O + water, O | nitration of the aromatic ring with nitric acid | -1.225 |
| CC(=O)Nc1cnccc1O + chlorine, ClCl -> O=C(CCl)Nc1cnccc1O + hydrogen chloride, Cl | chlorination of a saturated carbon | -1.128 |
| CC(=O)Nc1cnccc1O + methane, C -> ethane, CC + O=CNc1cnccc1O | exchange of groups with methane | 0.434 |
| CC(=O)Nc1cnccc1O + water, O -> acetic acid, CC(=O)O + Nc1cnccc1O | hydrolysis of the C(=O)-N bond | 0.227 |
| CC(=O)Nc1cnccc1O + chlorine, ClCl -> CC(=O)Nc1c(O)ccnc1Cl + hydrogen chloride, Cl | chlorination of the aromatic ring | -1.390 |
| CC(=O)Nc1cnccc1O + nitric acid, O[N+](=O)[O-] -> CC(=O)Nc1c(O)ccnc1[N+](=O)[O-] + water, O | nitration of the aromatic ring with nitric acid | -1.273 |
| CSc1cocc1C(C)=O + chlorine, ClCl -> CSc1cocc1C(=O)CCl + hydrogen chloride, Cl | chlorination of a saturated carbon | -1.051 |
| CSc1cocc1C(C)=O + methane, C -> ethane, CC + CSc1cocc1C=O | exchange of groups with methane | 0.405 |
| CSc1cocc1C(C)=O + nitric acid, O[N+](=O)[O-] -> CSc1coc([N+](=O)[O-])c1C(C)=O + water, O | nitration of the aromatic ring with nitric acid | -0.938 |
| CSc1cocc1C(C)=O + hydroxylamine, NO -> CSc1cocc1C(C)=NO + water, O | oxime formation | -0.441 |
| CSc1cocc1C(C)=O + methanol, CO -> COC(C)(O)c1cocc1SC | addition of methanol to the carbonyl group | -0.349 |
| CSc1cocc1C(C)=O + hydrogen, [H][H] -> CSc1cocc1C(C)O | hydrogenation of the C=O bond | -0.554 |
| CSc1cocc1C(C)=O + chlorine, ClCl -> CC(=O)c1cocc1SCCl + hydrogen chloride, Cl | chlorination of a saturated carbon | -1.208 |
| CSc1cocc1C(C)=O + nitric acid, O[N+](=O)[O-] -> CSc1c(C(C)=O)coc1[N+](=O)[O-] + water, O | nitration of the aromatic ring with nitric acid | -0.914 |
| CCSCC(=O)OC + water, O -> CCSCC(=O)O + methanol, CO | hydrolysis of the C(=O)-O bond | 0.227 |
| CCSCC(=O)OC + chlorine, ClCl -> COC(=O)CSCCCl + hydrogen chloride, Cl | chlorination of a saturated carbon | -1.213 |
| CCSCC(=O)OC + hydrogen peroxide, OO -> CCS(=O)CC(=O)OC + water, O | oxidation of the sulfur atom with hydrogen peroxide | -2.221 |
| CCSCC(=O)OC + methane, C -> ethane, CC + COC(=O)CSC | exchange of groups with methane | 0.147 |
| CCSCC(=O)OC + chlorine, ClCl -> COC(=O)CSC(C)Cl + hydrogen chloride, Cl | chlorination of a saturated carbon | -1.302 |
| CCc1cccc(Br)c1C(=O)OC + hydrogen chloride, Cl -> CCc1cccc(Cl)c1C(=O)OC + hydrogen bromide, Br | exchange of bromine for chlorine | 0.036 |
| CCc1cccc(Br)c1C(=O)OC + chlorine, ClCl -> CCc1c(Cl)ccc(Br)c1C(=O)OC + hydrogen chloride, Cl | chlorination of the aromatic ring | -1.262 |
| CCc1cccc(Br)c1C(=O)OC + methane, C -> ethane, CC + COC(=O)c1c(C)cccc1Br | exchange of groups with methane | 0.110 |
| CCc1cccc(Br)c1C(=O)OC + chlorine, ClCl -> CCc1cc(Cl)cc(Br)c1C(=O)OC + hydrogen chloride, Cl | chlorination of the aromatic ring | -1.245 |
| CCc1cccc(Br)c1C(=O)OC + nitric acid, O[N+](=O)[O-] -> CCc1ccc([N+](=O)[O-])c(Br)c1C(=O)OC + water, O | nitration of the aromatic ring with nitric acid | -1.010 |
| CCc1cccc(Br)c1C(=O)OC + water, O -> CCc1cccc(Br)c1C(=O)O + methanol, CO | hydrolysis of the C(=O)-O bond | 0.241 |
| CCc1cccc(Br)c1C(=O)OC + methane, C -> CCc1cccc(Br)c1C + methyl formate, COC=O | exchange of groups with methane | 0.214 |
| CCc1cccc(Br)c1C(=O)OC + nitric acid, O[N+](=O)[O-] -> CCc1c([N+](=O)[O-])ccc(Br)c1C(=O)OC + water, O | nitration of the aromatic ring with nitric acid | -1.123 |
| C=CC1CCC(SC)C(CO)C1 + water, O -> CSC1CCC(C(C)O)CC1CO | addition of water to the C=C bond | -0.503 |
| C=CC1CCC(SC)C(CO)C1 + hydrogen chloride, Cl -> CSC1CCC(CCCl)CC1CO | addition of hydrogen chloride to the C=C bond | -0.635 |
| C=CC1CCC(SC)C(CO)C1 + methane, C -> C=CC1CCC(SC)C(C)C1 + methanol, CO | exchange of groups with methane | 0.274 |
| C=CC1CCC(SC)C(CO)C1 + hydrogen chloride, Cl -> CSC1CCC(C(C)Cl)CC1CO | addition of hydrogen chloride to the C=C bond | -0.762 |
| C=CC1CCC(SC)C(CO)C1 + methane, C -> ethylene, C=C + CSC1CCC(C)CC1CO | exchange of groups with methane | 0.170 |
| C=CC1CCC(SC)C(CO)C1 -> C=CC1CCC(SC)C(=C)C1 + water, O | loss of water | 0.406 |
| C=CC1CCC(SC)C(CO)C1 + 1,3-butadiene, C=CC=C -> CSC1CCC(C2CC=CCC2)CC1CO | Diels-Alder reaction with 1,3-butadiene | -1.692 |
| C=CC1CCC(SC)C(CO)C1 + bromine, BrBr -> CSC1CCC(C(Br)CBr)CC1CO | addition of bromine to the C=C bond | -1.251 |
| COc1ccc(CC(=O)N(C)C)cc1 + nitric acid, O[N+](=O)[O-] -> COc1ccc(CC(=O)N(C)C)c([N+](=O)[O-])c1 + water, O | nitration of the aromatic ring with nitric acid | -1.278 |
| COc1ccc(CC(=O)N(C)C)cc1 + chlorine, ClCl -> COc1ccc(C(Cl)C(=O)N(C)C)cc1 + hydrogen chloride, Cl | chlorination of a saturated carbon | -1.135 |
| COc1ccc(CC(=O)N(C)C)cc1 + methane, C -> CCc1ccc(OC)cc1 + N,N-dimethylformamide, CN(C)C=O | exchange of groups with methane | 0.265 |
| COc1ccc(CC(=O)N(C)C)cc1 + chlorine, ClCl -> COc1ccc(CC(=O)N(C)C)c(Cl)c1 + hydrogen chloride, Cl | chlorination of the aromatic ring | -1.308 |
| COc1ccc(CC(=O)N(C)C)cc1 + chlorine, ClCl -> COc1ccc(CC(=O)N(C)C)cc1Cl + hydrogen chloride, Cl | chlorination of the aromatic ring | -1.204 |
| COc1ccc(CC(=O)N(C)C)cc1 + methane, C -> CC(=O)N(C)C + COc1ccc(C)cc1 | exchange of groups with methane | 0.121 |
| COc1ccc(CC(=O)N(C)C)cc1 + chlorine, ClCl -> CN(C)C(=O)Cc1ccc(OCCl)cc1 + hydrogen chloride, Cl | chlorination of a saturated carbon | -1.313 |
| COc1ccc(CC(=O)N(C)C)cc1 + water, O -> dimethylamine, CNC + COc1ccc(CC(=O)O)cc1 | hydrolysis of the C(=O)-N bond | 0.299 |
| COc1cc(N(C)C)[nH]n1 + nitric acid, O[N+](=O)[O-] -> COc1n[nH]c(N(C)C)c1[N+](=O)[O-] + water, O | nitration of the aromatic ring with nitric acid | -1.115 |
| COc1cc(N(C)C)[nH]n1 + chlorine, ClCl -> CN(C)c1cc(OCCl)n[nH]1 + hydrogen chloride, Cl | chlorination of a saturated carbon | -1.295 |
| COc1cc(N(C)C)[nH]n1 + chlorine, ClCl -> COc1n[nH]c(N(C)C)c1Cl + hydrogen chloride, Cl | chlorination of the aromatic ring | -1.068 |
| COc1cc(N(C)C)[nH]n1 + chlorine, ClCl -> COc1cc(N(C)CCl)[nH]n1 + hydrogen chloride, Cl | chlorination of a saturated carbon | -1.426 |